# Deprotonation enthalpies of COC(=O)COCC=O, calculated (isolated molecules, 298.15 K, ±0.02 eV)

ion formed	atom	deprotonation enthalpy (eV)
COC(=O)CO[CH-]C=O	C	15.502
COC(=O)[CH-]OCC=O	C	15.766